**Computed bond dissociation enthalpy by substituent (isolated molecules, 298.15 K, ±0.5 kcal/mol)**

{"substituent": "methylsulfonyl", "molecule": "CC(C)(CN)S(C)(=O)=O", "product": "CC(C)([CH]N)S(C)(=O)=O + [H]", "bond_dissociation_enthalpy_kcal_per_mol": 88.4}
{"substituent": "dimethylamino", "molecule": "CN(C)C(C)(C)CN", "product": "CN(C)C(C)(C)[CH]N + [H]", "bond_dissociation_enthalpy_kcal_per_mol": 90.2}
{"substituent": "acetoxy", "molecule": "CC(=O)OC(C)(C)CN", "product": "CC(=O)OC(C)(C)[CH]N + [H]", "bond_dissociation_enthalpy_kcal_per_mol": 90.3}
{"substituent": "methylthio", "molecule": "CSC(C)(C)CN", "product": "CSC(C)(C)[CH]N + [H]", "bond_dissociation_enthalpy_kcal_per_mol": 90.4}
{"substituent": "nitro", "molecule": "CC(C)(CN)[N+](=O)[O-]", "product": "CC(C)([CH]N)[N+](=O)[O-] + [H]", "bond_dissociation_enthalpy_kcal_per_mol": 90.7}
{"substituent": "methoxy", "molecule": "COC(C)(C)CN", "product": "COC(C)(C)[CH]N + [H]", "bond_dissociation_enthalpy_kcal_per_mol": 90.8}
{"substituent": "chloro", "molecule": "CC(C)(Cl)CN", "product": "CC(C)(Cl)[CH]N + [H]", "bond_dissociation_enthalpy_kcal_per_mol": 90.9}
{"substituent": "mercapto", "molecule": "CC(C)(S)CN", "product": "CC(C)(S)[CH]N + [H]", "bond_dissociation_enthalpy_kcal_per_mol": 91.6}
{"substituent": "phenyl", "molecule": "CC(C)(CN)c1ccccc1", "product": "CC(C)([CH]N)c1ccccc1 + [H]", "bond_dissociation_enthalpy_kcal_per_mol": 91.9}
{"substituent": "tert-butyl", "molecule": "CC(C)(C)C(C)(C)CN", "product": "CC(C)(C)C(C)(C)[CH]N + [H]", "bond_dissociation_enthalpy_kcal_per_mol": 91.9}
{"substituent": "isopropyl", "molecule": "CC(C)C(C)(C)CN", "product": "CC(C)C(C)(C)[CH]N + [H]", "bond_dissociation_enthalpy_kcal_per_mol": 92.2}
{"substituent": "fluoro", "molecule": "CC(C)(F)CN", "product": "CC(C)(F)[CH]N + [H]", "bond_dissociation_enthalpy_kcal_per_mol": 92.2}
{"substituent": "ethyl", "molecule": "CCC(C)(C)CN", "product": "CCC(C)(C)[CH]N + [H]", "bond_dissociation_enthalpy_kcal_per_mol": 92.3}
{"substituent": "vinyl", "molecule": "C=CC(C)(C)CN", "product": "C=CC(C)(C)[CH]N + [H]", "bond_dissociation_enthalpy_kcal_per_mol": 92.3}
{"substituent": "H", "molecule": "CC(C)CN", "product": "CC(C)[CH]N + [H]", "bond_dissociation_enthalpy_kcal_per_mol": 92.3}
{"substituent": "methoxycarbonyl", "molecule": "COC(=O)C(C)(C)CN", "product": "COC(=O)C(C)(C)[CH]N + [H]", "bond_dissociation_enthalpy_kcal_per_mol": 92.3}
{"substituent": "acetyl", "molecule": "CC(=O)C(C)(C)CN", "product": "CC(=O)C(C)(C)[CH]N + [H]", "bond_dissociation_enthalpy_kcal_per_mol": 92.4}
{"substituent": "benzyl", "molecule": "CC(C)(CN)Cc1ccccc1", "product": "CC(C)([CH]N)Cc1ccccc1 + [H]", "bond_dissociation_enthalpy_kcal_per_mol": 92.7}
{"substituent": "trifluoromethyl", "molecule": "CC(C)(CN)C(F)(F)F", "product": "CC(C)([CH]N)C(F)(F)F + [H]", "bond_dissociation_enthalpy_kcal_per_mol": 92.7}
{"substituent": "formyl", "molecule": "CC(C)(C=O)CN", "product": "CC(C)([CH]N)C=O + [H]", "bond_dissociation_enthalpy_kcal_per_mol": 92.7}
{"substituent": "methyl", "molecule": "CC(C)(C)CN", "product": "CC(C)(C)[CH]N + [H]", "bond_dissociation_enthalpy_kcal_per_mol": 92.8}
{"substituent": "aminomethyl", "molecule": "CC(C)(CN)CN", "product": "CC(C)([CH]N)CN + [H]", "bond_dissociation_enthalpy_kcal_per_mol": 92.9}
{"substituent": "ethynyl", "molecule": "C#CC(C)(C)CN", "product": "C#CC(C)(C)[CH]N + [H]", "bond_dissociation_enthalpy_kcal_per_mol": 92.9}
{"substituent": "carbamoyl", "molecule": "CC(C)(CN)C(N)=O", "product": "CC(C)([CH]N)C(N)=O + [H]", "bond_dissociation_enthalpy_kcal_per_mol": 92.9}
{"substituent": "hydroxymethyl", "molecule": "CC(C)(CN)CO", "product": "CC(C)([CH]N)CO + [H]", "bond_dissociation_enthalpy_kcal_per_mol": 93.3}
{"substituent": "cyclopropyl", "molecule": "CC(C)(CN)C1CC1", "product": "CC(C)([CH]N)C1CC1 + [H]", "bond_dissociation_enthalpy_kcal_per_mol": 93.3}
{"substituent": "hydroxy", "molecule": "CC(C)(O)CN", "product": "CC(C)(O)[CH]N + [H]", "bond_dissociation_enthalpy_kcal_per_mol": 93.3}
{"substituent": "amino", "molecule": "CC(C)(N)CN", "product": "CC(C)(N)[CH]N + [H]", "bond_dissociation_enthalpy_kcal_per_mol": 93.7}
{"substituent": "cyano", "molecule": "CC(C)(C#N)CN", "product": "CC(C)(C#N)[CH]N + [H]", "bond_dissociation_enthalpy_kcal_per_mol": 93.9}
{"substituent": "carboxy", "molecule": "CC(C)(CN)C(=O)O", "product": "CC(C)([CH]N)C(=O)O + [H]", "bond_dissociation_enthalpy_kcal_per_mol": 94.7}
{"substituent": "acetamido", "molecule": "CC(=O)NC(C)(C)CN", "product": "CC(=O)NC(C)(C)[CH]N + [H]", "bond_dissociation_enthalpy_kcal_per_mol": 95.2}

{"substituent": "dimethylamino", "molecule": "CN(C)c1nc(O)co1", "product": "CN(C)c1nc(O)[c]o1 + [H]", "bond_dissociation_enthalpy_kcal_per_mol": 113.2}
{"substituent": "amino", "molecule": "Nc1nc(O)co1", "product": "Nc1nc(O)[c]o1 + [H]", "bond_dissociation_enthalpy_kcal_per_mol": 115.6}
{"substituent": "acetamido", "molecule": "CC(=O)Nc1nc(O)co1", "product": "CC(=O)Nc1nc(O)[c]o1 + [H]", "bond_dissociation_enthalpy_kcal_per_mol": 117.8}
{"substituent": "methoxy", "molecule": "COc1nc(O)co1", "product": "COc1nc(O)[c]o1 + [H]", "bond_dissociation_enthalpy_kcal_per_mol": 118.4}
{"substituent": "methylthio", "molecule": "CSc1nc(O)co1", "product": "CSc1nc(O)[c]o1 + [H]", "bond_dissociation_enthalpy_kcal_per_mol": 119.1}
{"substituent": "hydroxy", "molecule": "Oc1coc(O)n1", "product": "Oc1[c]oc(O)n1 + [H]", "bond_dissociation_enthalpy_kcal_per_mol": 119.2}
{"substituent": "mercapto", "molecule": "Oc1coc(S)n1", "product": "Oc1[c]oc(S)n1 + [H]", "bond_dissociation_enthalpy_kcal_per_mol": 119.9}
{"substituent": "phenyl", "molecule": "Oc1coc(-c2ccccc2)n1", "product": "Oc1[c]oc(-c2ccccc2)n1 + [H]", "bond_dissociation_enthalpy_kcal_per_mol": 120.6}
{"substituent": "vinyl", "molecule": "C=Cc1nc(O)co1", "product": "C=Cc1nc(O)[c]o1 + [H]", "bond_dissociation_enthalpy_kcal_per_mol": 120.9}
{"substituent": "fluoro", "molecule": "Oc1coc(F)n1", "product": "Oc1[c]oc(F)n1 + [H]", "bond_dissociation_enthalpy_kcal_per_mol": 122.3}
{"substituent": "benzyl", "molecule": "Oc1coc(Cc2ccccc2)n1", "product": "Oc1[c]oc(Cc2ccccc2)n1 + [H]", "bond_dissociation_enthalpy_kcal_per_mol": 122.4}
{"substituent": "isopropyl", "molecule": "CC(C)c1nc(O)co1", "product": "CC(C)c1nc(O)[c]o1 + [H]", "bond_dissociation_enthalpy_kcal_per_mol": 122.4}
{"substituent": "acetoxy", "molecule": "CC(=O)Oc1nc(O)co1", "product": "CC(=O)Oc1nc(O)[c]o1 + [H]", "bond_dissociation_enthalpy_kcal_per_mol": 122.6}
{"substituent": "chloro", "molecule": "Oc1coc(Cl)n1", "product": "Oc1[c]oc(Cl)n1 + [H]", "bond_dissociation_enthalpy_kcal_per_mol": 122.8}
{"substituent": "tert-butyl", "molecule": "CC(C)(C)c1nc(O)co1", "product": "CC(C)(C)c1nc(O)[c]o1 + [H]", "bond_dissociation_enthalpy_kcal_per_mol": 123.0}
{"substituent": "ethyl", "molecule": "CCc1nc(O)co1", "product": "CCc1nc(O)[c]o1 + [H]", "bond_dissociation_enthalpy_kcal_per_mol": 123.1}
{"substituent": "aminomethyl", "molecule": "NCc1nc(O)co1", "product": "NCc1nc(O)[c]o1 + [H]", "bond_dissociation_enthalpy_kcal_per_mol": 123.1}
{"substituent": "acetyl", "molecule": "CC(=O)c1nc(O)co1", "product": "CC(=O)c1nc(O)[c]o1 + [H]", "bond_dissociation_enthalpy_kcal_per_mol": 123.2}
{"substituent": "formyl", "molecule": "O=Cc1nc(O)co1", "product": "O=Cc1nc(O)[c]o1 + [H]", "bond_dissociation_enthalpy_kcal_per_mol": 123.2}
{"substituent": "methyl", "molecule": "Cc1nc(O)co1", "product": "Cc1nc(O)[c]o1 + [H]", "bond_dissociation_enthalpy_kcal_per_mol": 123.2}
{"substituent": "ethynyl", "molecule": "C#Cc1nc(O)co1", "product": "C#Cc1nc(O)[c]o1 + [H]", "bond_dissociation_enthalpy_kcal_per_mol": 123.2}
{"substituent": "methoxycarbonyl", "molecule": "COC(=O)c1nc(O)co1", "product": "COC(=O)c1nc(O)[c]o1 + [H]", "bond_dissociation_enthalpy_kcal_per_mol": 123.4}
{"substituent": "cyclopropyl", "molecule": "Oc1coc(C2CC2)n1", "product": "Oc1[c]oc(C2CC2)n1 + [H]", "bond_dissociation_enthalpy_kcal_per_mol": 123.4}
{"substituent": "H", "molecule": "Oc1cocn1", "product": "Oc1[c]ocn1 + [H]", "bond_dissociation_enthalpy_kcal_per_mol": 123.5}
{"substituent": "carboxy", "molecule": "O=C(O)c1nc(O)co1", "product": "O=C(O)c1nc(O)[c]o1 + [H]", "bond_dissociation_enthalpy_kcal_per_mol": 123.6}
{"substituent": "carbamoyl", "molecule": "NC(=O)c1nc(O)co1", "product": "NC(=O)c1nc(O)[c]o1 + [H]", "bond_dissociation_enthalpy_kcal_per_mol": 123.6}
{"substituent": "bromo", "molecule": "Oc1coc(Br)n1", "product": "Oc1[c]oc(Br)n1 + [H]", "bond_dissociation_enthalpy_kcal_per_mol": 123.7}
{"substituent": "hydroxymethyl", "molecule": "OCc1nc(O)co1", "product": "OCc1nc(O)[c]o1 + [H]", "bond_dissociation_enthalpy_kcal_per_mol": 123.8}
{"substituent": "cyano", "molecule": "N#Cc1nc(O)co1", "product": "N#Cc1nc(O)[c]o1 + [H]", "bond_dissociation_enthalpy_kcal_per_mol": 123.9}
{"substituent": "trifluoromethyl", "molecule": "Oc1coc(C(F)(F)F)n1", "product": "Oc1[c]oc(C(F)(F)F)n1 + [H]", "bond_dissociation_enthalpy_kcal_per_mol": 124.0}
{"substituent": "nitro", "molecule": "O=[N+]([O-])c1nc(O)co1", "product": "O=[N+]([O-])c1nc(O)[c]o1 + [H]", "bond_dissociation_enthalpy_kcal_per_mol": 124.1}
{"substituent": "methylsulfonyl", "molecule": "CS(=O)(=O)c1nc(O)co1", "product": "CS(=O)(=O)c1nc(O)[c]o1 + [H]", "bond_dissociation_enthalpy_kcal_per_mol": 124.1}

{"substituent": "dimethylamino", "molecule": "CN(C)c1cscc1C#N", "product": "CN(C)c1[c]scc1C#N + [H]", "bond_dissociation_enthalpy_kcal_per_mol": 115.5}
{"substituent": "isopropyl", "molecule": "CC(C)c1cscc1C#N", "product": "CC(C)c1[c]scc1C#N + [H]", "bond_dissociation_enthalpy_kcal_per_mol": 117.6}
{"substituent": "tert-butyl", "molecule": "CC(C)(C)c1cscc1C#N", "product": "CC(C)(C)c1[c]scc1C#N + [H]", "bond_dissociation_enthalpy_kcal_per_mol": 117.6}
{"substituent": "amino", "molecule": "N#Cc1cscc1N", "product": "N#Cc1cs[c]c1N + [H]", "bond_dissociation_enthalpy_kcal_per_mol": 118.3}
{"substituent": "cyclopropyl", "molecule": "N#Cc1cscc1C1CC1", "product": "N#Cc1cs[c]c1C1CC1 + [H]", "bond_dissociation_enthalpy_kcal_per_mol": 118.3}
{"substituent": "acetoxy", "molecule": "CC(=O)Oc1cscc1C#N", "product": "CC(=O)Oc1[c]scc1C#N + [H]", "bond_dissociation_enthalpy_kcal_per_mol": 118.3}
{"substituent": "ethyl", "molecule": "CCc1cscc1C#N", "product": "CCc1[c]scc1C#N + [H]", "bond_dissociation_enthalpy_kcal_per_mol": 118.4}
{"substituent": "benzyl", "molecule": "N#Cc1cscc1Cc1ccccc1", "product": "N#Cc1cs[c]c1Cc1ccccc1 + [H]", "bond_dissociation_enthalpy_kcal_per_mol": 118.4}
{"substituent": "vinyl", "molecule": "C=Cc1cscc1C#N", "product": "C=Cc1[c]scc1C#N + [H]", "bond_dissociation_enthalpy_kcal_per_mol": 118.4}
{"substituent": "aminomethyl", "molecule": "N#Cc1cscc1CN", "product": "N#Cc1cs[c]c1CN + [H]", "bond_dissociation_enthalpy_kcal_per_mol": 118.4}
{"substituent": "methyl", "molecule": "Cc1cscc1C#N", "product": "Cc1[c]scc1C#N + [H]", "bond_dissociation_enthalpy_kcal_per_mol": 118.5}
{"substituent": "phenyl", "molecule": "N#Cc1cscc1-c1ccccc1", "product": "N#Cc1cs[c]c1-c1ccccc1 + [H]", "bond_dissociation_enthalpy_kcal_per_mol": 118.6}
{"substituent": "H", "molecule": "N#Cc1ccsc1", "product": "N#Cc1c[c]sc1 + [H]", "bond_dissociation_enthalpy_kcal_per_mol": 118.6}
{"substituent": "acetamido", "molecule": "CC(=O)Nc1cscc1C#N", "product": "CC(=O)Nc1[c]scc1C#N + [H]", "bond_dissociation_enthalpy_kcal_per_mol": 118.9}
{"substituent": "methylthio", "molecule": "CSc1cscc1C#N", "product": "CSc1[c]scc1C#N + [H]", "bond_dissociation_enthalpy_kcal_per_mol": 119.2}
{"substituent": "acetyl", "molecule": "CC(=O)c1cscc1C#N", "product": "CC(=O)c1[c]scc1C#N + [H]", "bond_dissociation_enthalpy_kcal_per_mol": 119.2}
{"substituent": "methoxy", "molecule": "COc1cscc1C#N", "product": "COc1[c]scc1C#N + [H]", "bond_dissociation_enthalpy_kcal_per_mol": 119.3}
{"substituent": "mercapto", "molecule": "N#Cc1cscc1S", "product": "N#Cc1cs[c]c1S + [H]", "bond_dissociation_enthalpy_kcal_per_mol": 119.3}
{"substituent": "hydroxy", "molecule": "N#Cc1cscc1O", "product": "N#Cc1cs[c]c1O + [H]", "bond_dissociation_enthalpy_kcal_per_mol": 119.5}
{"substituent": "ethynyl", "molecule": "C#Cc1cscc1C#N", "product": "C#Cc1[c]scc1C#N + [H]", "bond_dissociation_enthalpy_kcal_per_mol": 119.6}
{"substituent": "hydroxymethyl", "molecule": "N#Cc1cscc1CO", "product": "N#Cc1cs[c]c1CO + [H]", "bond_dissociation_enthalpy_kcal_per_mol": 119.6}
{"substituent": "carboxy", "molecule": "N#Cc1cscc1C(=O)O", "product": "N#Cc1cs[c]c1C(=O)O + [H]", "bond_dissociation_enthalpy_kcal_per_mol": 119.8}
{"substituent": "bromo", "molecule": "N#Cc1cscc1Br", "product": "N#Cc1cs[c]c1Br + [H]", "bond_dissociation_enthalpy_kcal_per_mol": 119.9}
{"substituent": "trifluoromethyl", "molecule": "N#Cc1cscc1C(F)(F)F", "product": "N#Cc1cs[c]c1C(F)(F)F + [H]", "bond_dissociation_enthalpy_kcal_per_mol": 120.1}
{"substituent": "cyano", "molecule": "N#Cc1cscc1C#N", "product": "N#Cc1[c]scc1C#N + [H]", "bond_dissociation_enthalpy_kcal_per_mol": 120.2}
{"substituent": "methoxycarbonyl", "molecule": "COC(=O)c1cscc1C#N", "product": "COC(=O)c1[c]scc1C#N + [H]", "bond_dissociation_enthalpy_kcal_per_mol": 120.2}
{"substituent": "chloro", "molecule": "N#Cc1cscc1Cl", "product": "N#Cc1cs[c]c1Cl + [H]", "bond_dissociation_enthalpy_kcal_per_mol": 120.2}
{"substituent": "formyl", "molecule": "N#Cc1cscc1C=O", "product": "N#Cc1cs[c]c1C=O + [H]", "bond_dissociation_enthalpy_kcal_per_mol": 120.3}
{"substituent": "carbamoyl", "molecule": "N#Cc1cscc1C(N)=O", "product": "N#Cc1cs[c]c1C(N)=O + [H]", "bond_dissociation_enthalpy_kcal_per_mol": 120.7}
{"substituent": "fluoro", "molecule": "N#Cc1cscc1F", "product": "N#Cc1cs[c]c1F + [H]", "bond_dissociation_enthalpy_kcal_per_mol": 120.9}
{"substituent": "methylsulfonyl", "molecule": "CS(=O)(=O)c1cscc1C#N", "product": "CS(=O)(=O)c1[c]scc1C#N + [H]", "bond_dissociation_enthalpy_kcal_per_mol": 121.0}
{"substituent": "nitro", "molecule": "N#Cc1cscc1[N+](=O)[O-]", "product": "N#Cc1cs[c]c1[N+](=O)[O-] + [H]", "bond_dissociation_enthalpy_kcal_per_mol": 121.3}